Calculated positions (Å) and forces (eV/Å, ±0.009), one bond to hydrogen stretched or pressed. Atoms in the order of the SMILES, hydrogens last

| molecule | bond | relaxed length (Å) | length (Å) | force on H, away from its neighbour (eV/Å) | energy above the relaxed shape (eV) |
| --- | --- | --- | --- | --- | --- |
| CCCOCCc1ccccc1 | C1–H14 | 1.089 | 1.307 | -4.001 | 0.534 |
| C[N+](C)([O-])CC[Si](C)(C)C | C6–H19 | 1.095 | 1.007 | 3.621 | 0.145 |

**CCCOCCc1ccccc1**

28
positions, forces
C -2.154 -1.242 -1.760 2.547 -0.901 2.053
C -3.074 -0.264 -1.044 0.206 -0.089 0.148
C -2.342 0.973 -0.573 0.016 -0.005 0.027
O -1.380 0.584 0.384 -0.009 0.047 0.021
C -0.601 1.667 0.836 -0.003 -0.023 0.009
C 0.457 1.132 1.786 -0.008 0.008 0.001
C 1.447 0.233 1.098 -0.007 0.001 0.020
C 1.169 -1.120 0.901 0.025 -0.005 -0.024
C 2.071 -1.939 0.232 0.001 0.009 0.015
C 3.267 -1.416 -0.249 0.019 -0.001 -0.009
C 3.555 -0.070 -0.058 0.006 -0.012 0.002
C 2.649 0.746 0.612 -0.003 0.003 -0.008
H -2.689 -2.144 -2.054 0.132 -0.051 0.115
H -1.158 -1.586 -0.987 -3.035 1.041 -2.391
H -1.734 -0.791 -2.660 0.159 -0.030 0.101
H -3.532 -0.742 -0.177 -0.008 0.000 -0.006
H -3.884 0.048 -1.705 0.001 -0.015 -0.061
H -1.844 1.468 -1.416 0.007 0.001 -0.011
H -3.040 1.692 -0.126 -0.007 0.007 -0.001
H -1.236 2.399 1.349 -0.002 0.007 0.002
H -0.124 2.169 -0.015 0.002 0.001 -0.006
H 0.977 1.981 2.233 -0.011 -0.009 0.000
H -0.049 0.593 2.590 0.014 0.013 -0.013
H 0.236 -1.525 1.267 -0.009 -0.003 0.012
H 1.843 -2.986 0.090 -0.004 0.000 -0.005
H 3.972 -2.054 -0.765 -0.015 0.007 0.006
H 4.485 0.345 -0.422 -0.011 -0.008 -0.003
H 2.880 1.793 0.763 -0.001 0.006 0.004

**C[N+](C)([O-])CC[Si](C)(C)C**

29
positions, forces
C 1.423 -2.074 -0.147 0.036 0.043 0.002
N 0.501 -1.394 -1.089 -0.035 -0.028 -0.021
C 0.467 -2.146 -2.365 0.043 0.013 0.013
O -0.757 -1.363 -0.554 0.008 0.002 -0.008
C 0.956 0.007 -1.366 -0.023 -0.077 0.066
C 0.944 0.890 -0.136 -0.667 -3.159 1.080
Si -0.642 1.074 0.894 0.007 -0.078 0.046
C -0.846 -0.195 2.250 0.000 0.033 0.000
C -2.169 1.324 -0.145 -0.022 -0.009 -0.023
C -0.323 2.705 1.785 0.023 -0.008 0.007
H 2.439 -2.079 -0.544 -0.020 -0.002 0.008
H 1.049 -3.083 -0.015 -0.009 -0.018 0.000
H 1.375 -1.545 0.798 -0.002 -0.010 -0.015
H -0.243 -1.642 -3.011 -0.011 0.006 -0.011
H 1.458 -2.178 -2.818 -0.010 -0.003 0.003
H 0.109 -3.144 -2.138 -0.012 -0.012 0.003
H 0.248 0.377 -2.105 -0.003 0.005 0.000
H 1.948 -0.054 -1.821 0.005 0.005 -0.008
H 1.154 1.820 -0.460 0.727 3.354 -1.154
H 1.771 0.635 0.534 -0.024 -0.066 0.024
H -1.127 -1.163 1.847 -0.005 -0.011 -0.006
H -1.611 0.141 2.953 -0.007 -0.005 0.003
H 0.081 -0.302 2.819 0.003 -0.004 -0.002
H -2.482 0.389 -0.605 0.010 0.018 0.011
H -1.984 2.056 -0.934 0.002 -0.001 -0.001
H -2.981 1.714 0.472 -0.001 -0.003 0.002
H 0.599 2.671 2.370 -0.019 0.001 -0.011
H -0.238 3.536 1.082 0.003 0.015 -0.003
H -1.137 2.940 2.474 0.000 -0.001 -0.004